## Geometry and vibrations (calculated, gas phase, Å, at the energy minimum)

### N#C[C@H]1CC[C@@H](CC(O)O)[C@@H]1NCc1nn[nH]n1, C10H16N6O2

Harmonic vibrations (cm^-1): 20, 44, 60, 66, 79, 90, 103, 133, 164, 179, 222, 252, 260, 296, 340, 358, 393, 404, 430, 448, 526, 531, 543, 594, 611, 616, 674, 719, 736, 771, 775, 842, 850, 877, 910, 923, 933, 970, 989, 1009, 1032, 1044, 1061, 1069, 1074, 1090, 1114, 1131, 1137, 1146, 1183, 1194, 1200, 1221, 1242, 1255, 1276, 1283, 1294, 1308, 1309, 1333, 1344, 1359, 1376, 1388, 1390, 1395, 1410, 1435, 1444, 1472, 1480, 1497, 1504, 1516, 1520, 1533, 1566, 2284, 3025, 3028, 3036, 3044, 3056, 3066, 3074, 3078, 3101, 3116, 3117, 3131, 3440, 3525, 3659, 3824
Zero-point energy: 177.2 kcal/mol
Entropy at 298.15 K (vibrations below 60 cm^-1 counted as 60): 549.7 J/(mol K)
Rotational constants (GHz): 0.537, 0.379, 0.304

34
N#C[C@H]1CC[C@@H](CC(O)O)[C@@H]1NCc1nn[nH]n1 C10H16N6O2
H 2.892 -1.140 -1.881
C 1.144 0.325 -0.189
C 0.466 -1.019 0.118
H 1.914 -2.573 -0.349
N -3.270 0.022 -1.152
H -0.755 3.125 0.128
N -2.774 1.470 0.464
C 1.154 -1.989 -0.868
H -0.244 2.425 -1.406
N -2.098 0.530 -1.435
H -0.211 -1.417 3.537
O 0.059 0.445 2.911
H 1.565 -1.481 -2.980
C 1.807 -1.137 -1.978
C -0.543 2.188 -0.382
H 2.155 0.287 0.231
H 0.286 0.382 -2.167
H 0.432 -2.694 -1.275
H -2.137 -0.353 2.707
H -4.512 0.385 0.419
N 2.801 2.226 -2.578
C -0.296 -0.863 2.599
H 1.253 2.216 0.520
C 2.128 1.350 -2.232
H 1.618 -1.467 1.891
C 1.279 0.279 -1.723
N 0.525 1.527 0.381
H 0.133 0.942 2.071
N -3.637 0.601 -0.028
C 0.581 -1.531 1.552
O -1.632 -0.930 2.126
H 0.312 -2.590 1.545
C -1.805 1.401 -0.439
H -0.589 -0.943 -0.139

### CC(=O)/C=C/c1cccc(CC(C)=O)c1, C13H14O2

Harmonic vibrations (cm^-1): 22, 25, 38, 74, 83, 100, 127, 129, 149, 220, 232, 260, 273, 365, 389, 443, 466, 477, 511, 546, 565, 590, 631, 645, 707, 773, 797, 820, 836, 860, 899, 920, 930, 946, 995, 1008, 1014, 1020, 1029, 1048, 1049, 1113, 1163, 1187, 1195, 1247, 1261, 1284, 1292, 1307, 1330, 1350, 1356, 1396, 1398, 1464, 1471, 1480, 1481, 1487, 1489, 1530, 1633, 1648, 1680, 1729, 1774, 3041, 3048, 3059, 3111, 3120, 3122, 3160, 3165, 3166, 3166, 3176, 3183, 3194, 3208
Zero-point energy: 148.2 kcal/mol
Entropy at 298.15 K (vibrations below 60 cm^-1 counted as 60): 524.6 J/(mol K)
Rotational constants (GHz): 1.096, 0.260, 0.221

29
CC(=O)/C=C/c1cccc(CC(C)=O)c1 C13H14O2
C -0.553 0.531 0.545
C 2.070 1.477 0.732
C -0.111 1.165 1.713
H -2.095 -0.528 -0.533
H 1.525 2.118 2.707
C 1.190 1.631 1.802
H 3.531 1.162 -1.409
O -5.148 -0.180 1.877
H -2.817 0.719 2.179
C -4.582 -1.152 -0.219
C 2.829 -0.831 -1.819
C 1.651 0.853 -0.438
H -4.390 -0.548 -1.104
H -5.625 -1.454 -0.202
H -0.780 1.288 2.552
C -4.287 -0.370 1.037
H 3.549 -1.264 0.147
C 2.587 0.654 -1.606
C 3.809 -1.491 -0.887
H 3.814 -2.564 -1.047
C -1.916 0.019 0.386
H 2.149 1.052 -2.519
H 3.084 1.848 0.808
C 0.341 0.379 -0.515
C -2.930 0.173 1.252
H 4.807 -1.087 -1.066
H -3.948 -2.036 -0.277
H 0.014 -0.120 -1.420
O 2.233 -1.444 -2.676

### CCOCP(C)C, C5H13OP

Harmonic vibrations (cm^-1): 60, 69, 121, 144, 185, 196, 235, 244, 263, 278, 383, 453, 682, 729, 760, 787, 824, 844, 890, 931, 948, 972, 1053, 1142, 1162, 1189, 1259, 1305, 1312, 1320, 1335, 1402, 1435, 1464, 1473, 1473, 1485, 1489, 1493, 1508, 1533, 2971, 2985, 3012, 3019, 3036, 3037, 3049, 3124, 3125, 3130, 3132, 3133, 3134
Zero-point energy: 109.7 kcal/mol
Entropy at 298.15 K (vibrations below 60 cm^-1 counted as 60): 414.2 J/(mol K)
Rotational constants (GHz): 3.860, 1.041, 1.021

20
CCOCP(C)C C5H13OP
H 0.719 -1.371 -1.460
H 0.848 -0.993 -3.194
O 0.081 0.049 0.604
C -0.094 -1.028 2.708
H 2.109 -0.460 -2.086
H 0.067 -0.920 3.780
H -2.251 1.143 -1.614
H 0.500 -1.867 2.352
H 1.358 0.472 2.164
C 0.302 0.237 1.989
H -1.683 -0.490 -1.205
H -1.863 0.007 -2.904
C 1.037 -0.624 -2.186
C 0.424 1.194 -0.147
P 0.146 0.963 -1.953
H -0.169 2.059 0.178
H 1.481 1.450 0.003
H -0.289 1.090 2.343
H -1.145 -1.249 2.535
C -1.579 0.337 -1.905

### O=C[C@]1(NC/C=N/O)CN[C@H](Cl)SC1, C7H12ClN3O2S

Harmonic vibrations (cm^-1): 28, 45, 54, 83, 95, 111, 163, 175, 215, 264, 274, 305, 328, 336, 366, 399, 406, 430, 471, 495, 536, 611, 654, 675, 685, 751, 758, 782, 850, 904, 909, 942, 968, 988, 1019, 1028, 1096, 1100, 1144, 1173, 1184, 1198, 1230, 1263, 1267, 1283, 1294, 1309, 1336, 1376, 1397, 1408, 1452, 1458, 1498, 1503, 1512, 1513, 1712, 1779, 2945, 2984, 3036, 3058, 3087, 3116, 3117, 3122, 3144, 3494, 3546, 3844
Zero-point energy: 127.3 kcal/mol
Entropy at 298.15 K (vibrations below 60 cm^-1 counted as 60): 513.8 J/(mol K)
Rotational constants (GHz): 0.968, 0.270, 0.244

26
O=C[C@]1(NC/C=N/O)CN[C@H](Cl)SC1 C7H12ClN3O2S
H -0.494 1.047 -2.503
H 2.376 -0.727 -0.961
N -0.670 0.508 0.059
H -1.297 -0.239 -0.219
C 1.276 1.717 -0.611
C 1.484 -0.762 -0.328
H -0.112 -0.492 1.861
H -3.044 2.628 4.116
Cl 1.837 -2.681 -2.863
C 0.390 -2.425 -1.734
O -3.125 1.868 3.536
H 1.050 0.222 -2.825
H 1.814 -0.640 0.701
N 0.782 -2.038 -0.431
H 0.614 2.590 -0.750
H -2.656 0.180 1.969
C 0.551 0.384 -0.720
C -0.480 0.479 1.507
N -1.836 1.752 3.002
H 1.320 -2.778 -0.001
C -1.775 0.783 2.182
C 0.160 0.231 -2.196
H -0.090 -3.397 -1.711
S -0.778 -1.286 -2.482
H 0.245 1.240 1.797
O 2.456 1.836 -0.395

### O=C[C@]1(NC/C=N/O)CN[C@@H](Cl)SC1, C7H12ClN3O2S

Harmonic vibrations (cm^-1): 40, 47, 69, 81, 131, 147, 187, 197, 207, 264, 279, 298, 345, 361, 371, 398, 406, 422, 464, 514, 548, 574, 623, 669, 694, 738, 758, 797, 815, 895, 900, 951, 974, 993, 1010, 1022, 1094, 1114, 1135, 1166, 1183, 1206, 1221, 1253, 1272, 1277, 1290, 1307, 1346, 1373, 1409, 1415, 1447, 1470, 1498, 1502, 1518, 1527, 1705, 1766, 3018, 3027, 3032, 3067, 3080, 3093, 3127, 3129, 3146, 3522, 3540, 3839
Zero-point energy: 127.7 kcal/mol
Entropy at 298.15 K (vibrations below 60 cm^-1 counted as 60): 503.8 J/(mol K)
Rotational constants (GHz): 0.581, 0.542, 0.341

26
O=C[C@]1(NC/C=N/O)CN[C@@H](Cl)SC1 C7H12ClN3O2S
H -0.595 0.741 -4.052
O -0.409 0.049 3.414
H -2.395 -0.105 -0.292
H -1.156 2.528 -1.344
H 1.410 -0.487 2.740
H -0.441 -1.056 -0.655
C 0.071 0.146 1.063
H 0.824 -3.005 0.183
O -0.728 1.429 -3.395
C 1.243 0.876 0.387
H -1.583 0.903 1.925
H 0.984 1.099 -0.647
H -0.959 -1.739 0.898
H -2.914 1.499 0.213
C 0.398 -0.118 2.530
C -2.043 0.907 -0.072
N -1.300 0.727 -2.330
N 1.044 -2.062 0.474
Cl 1.865 -1.469 -2.059
C 2.177 -1.595 -0.232
N -1.104 1.005 1.038
H 2.985 -2.315 -0.163
S 2.801 -0.044 0.404
C -0.149 -1.219 0.387
H 1.439 1.816 0.903
C -1.463 1.486 -1.321

### O=C[C@]1(NC/C=N\O)CN[C@@H](Cl)SC1, C7H12ClN3O2S

Harmonic vibrations (cm^-1): 14, 56, 66, 74, 114, 150, 184, 188, 233, 266, 277, 292, 342, 355, 368, 414, 435, 446, 504, 517, 587, 663, 678, 681, 733, 752, 774, 819, 830, 875, 880, 921, 931, 973, 978, 1062, 1094, 1114, 1131, 1147, 1163, 1202, 1225, 1248, 1278, 1287, 1305, 1325, 1354, 1360, 1387, 1393, 1412, 1460, 1483, 1496, 1511, 1516, 1714, 1774, 2938, 3048, 3052, 3071, 3089, 3092, 3114, 3127, 3179, 3512, 3514, 3842
Zero-point energy: 127.8 kcal/mol
Entropy at 298.15 K (vibrations below 60 cm^-1 counted as 60): 503.6 J/(mol K)
Rotational constants (GHz): 0.939, 0.328, 0.295

26
O=C[C@]1(NC/C=N\O)CN[C@@H](Cl)SC1 C7H12ClN3O2S
C 0.480 1.857 -1.067
C 0.376 -0.402 -1.928
S 0.363 3.013 0.324
H -2.012 2.760 0.057
H -0.245 2.133 -1.833
H 2.246 -2.493 -0.414
O -0.553 -0.698 -2.636
C 1.152 -1.204 1.031
H 1.954 -1.230 1.769
H -1.889 0.523 -0.862
N 1.324 0.027 0.263
H 1.484 1.974 -1.475
Cl -1.707 3.401 2.293
H 0.205 -1.275 1.567
O -0.716 -3.157 0.614
N -1.450 1.079 1.095
H 1.419 -0.649 -2.196
H -1.242 -3.895 0.300
H -1.384 -0.786 0.179
H -0.863 0.816 1.878
N 0.477 -3.325 -0.103
C -1.309 2.473 0.836
C 1.317 -2.394 0.134
C 0.243 0.398 -0.638
H 1.511 0.802 0.888
C -1.182 0.252 -0.077